Vibrations of C#CCCC(=O)O/N=C\CC, C8H11NO2, calculated (isolated molecules, harmonic):

Frequencies (harmonic, cm-1): 26, 43, 72, 82, 113, 126, 171, 220, 253, 260, 296, 333, 466, 526, 552, 560, 579, 645, 652, 710, 787, 813, 865, 901, 913, 962, 988, 1038, 1041, 1080, 1098, 1146, 1197, 1203, 1299, 1314, 1317, 1338, 1365, 1410, 1414, 1458, 1485, 1496, 1508, 1515, 1698, 1826, 2178, 3049, 3068, 3070, 3082, 3105, 3116, 3127, 3131, 3140, 3170, 3465
Zero-point energy: 111.3 kcal/mol
Entropy at 298.15 K (vibrations below 60 cm^-1 counted as 60): 464.8 J/(mol K)
Rotational constants (GHz): 2.727, 0.433, 0.389